Electron affinities of radicals (calculated, isolated molecules, 298.15 K, machine-learned potential, ±2 kJ/mol):

{"radical": "N#CN1CCC[N]CC1", "anion": "N#CN1CCC[N-]CC1", "electron_affinity_kj_per_mol": 129.4}